Isomers (calculated, isolated molecules, 298.15 K)

C6H9NO4 (±0.9 kJ/mol)

isomer,relative enthalpy (kJ/mol)
CC(=O)O[C@H]1C[C@H](N)OC1=O,4
CC(=O)O[C@H]1C[C@@H](N)OC1=O,0

C5H9NO3S (±0.8 kJ/mol)

isomer,relative enthalpy (kJ/mol)
CS(=O)(=O)[N@]1C[C@@H]1[C@H]1CO1,11
CS(=O)(=O)[N@]1C[C@@H]1[C@@H]1CO1,10
CS(=O)(=O)[N@]1C[C@H]1[C@@H]1CO1,0
CS(=O)(=O)[N@]1C[C@H]1[C@H]1CO1,0

C10H14N3O3P (±3 kJ/mol)

isomer,relative enthalpy (kJ/mol)
CC[P@](C)c1cc(/C=N/O)c([N+](=O)[O-])cc1N,264
CP(C)[C@H](NN)C(=O)c1ccccc1[N+](=O)[O-],244
CP(C)c1nc(CC=O)c(/C=N/O)c(N)c1O,0

C8H12ClN (±0.8 kJ/mol)

isomer,relative enthalpy (kJ/mol)
C=CC/C=C/N[C@H](Cl)C=C,3
C=CC/C=C\N[C@H](Cl)C=C,0

C8H15BO2S (±0.9 kJ/mol)

isomer,relative enthalpy (kJ/mol)
OB(O)[C@H]1CCC[C@@H]2CCS[C@@H]21,16
OB(O)[C@H]1CCC[C@H]2CCS[C@H]21,13
OB(O)[C@H]1CCC[C@H]2CCS[C@@H]21,7
OB(O)[C@H]1CCC[C@@H]2CCS[C@H]21,0

C9H13NO (±0.9 kJ/mol)

isomer,relative enthalpy (kJ/mol)
C=CCC(=O)/N=C\C1CCC1,4
C=CCC(=O)/N=C/C1CCC1,0